Isomers (computed, isolated molecules, 298.15 K):

**C8H11FO (±0.2 kcal/mol)**

| isomer | enthalpy above the lowest of these (kcal/mol) |
| --- | --- |
| O=C[C@@H](/C=C\F)C1CCC1 | 0.0 |
| O=C[C@@H](/C=C/F)C1CCC1 | 0.6 |

**C8H14O3 (±0.2 kcal/mol)**

| isomer | enthalpy above the lowest of these (kcal/mol) |
| --- | --- |
| CO[C@@H]1CCC[C@H](C(C)=O)O1 | 1.1 |
| CO[C@@H]1CCC[C@@H](C(C)=O)O1 | 0.0 |

**C11H12O4 (±0.2 kcal/mol)**

| isomer | enthalpy above the lowest of these (kcal/mol) |
| --- | --- |
| COC(=O)/C=C\[C@@H](O)Oc1ccccc1 | 1.0 |
| COC(=O)/C=C/[C@@H](O)Oc1ccccc1 | 0.0 |

**C16H29NO (±0.8 kcal/mol)**

| isomer | enthalpy above the lowest of these (kcal/mol) |
| --- | --- |
| O=C(NC1CCCCCCC1)C1CCCCCC1 | 5.7 |
| C1CC(CCC[C@@H]2CC[C@H]3NCCOC[C@@H]3C2)C1 | 43.8 |
| C1CC[C@@H]2CCC[C@@H](CO[C@H]3CCNC3)[C@@H]2CC1 | 25.4 |
| CCC(=O)N[C@@H]1CCC[C@@H](C)[C@@H]2CCCCC[C@@H]21 | 0.0 |
| C=C[C@@H](CC)[C@H](C)[C@@H]1[C@H]2CCC[C@@H]2CCN[C@@H]1O | 30.8 |
| C1CNC[C@@H]2CC[C@@H](CC3CCOCC3)C[C@@H]2C1 | 21.1 |

**C11H14O3 (±0.6 kcal/mol)**

| isomer | enthalpy above the lowest of these (kcal/mol) |
| --- | --- |
| CCc1cccc(OCC(=O)OC)c1 | 10.5 |
| CCCOc1cccc(OC(C)=O)c1 | 6.1 |
| CC(C)c1cccc(OCC(=O)O)c1 | 0.0 |

**C4H10N2O (±0.17 kcal/mol)**

| isomer | enthalpy above the lowest of these (kcal/mol) |
| --- | --- |
| NC[C@@H]1C[N@]1CO | 1.3 |
| NC[C@@H]1C[N@@]1CO | 0.0 |

**C6H12FN (±0.18 kcal/mol)**

| isomer | enthalpy above the lowest of these (kcal/mol) |
| --- | --- |
| CCN(C)/C=C/CF | 0.0 |
| CCN(C)/C=C\CF | 4.1 |

**C8H13NOSi (±0.5 kcal/mol)**

| isomer | enthalpy above the lowest of these (kcal/mol) |
| --- | --- |
| C[Si](C)(C)c1ccc(C=O)[nH]1 | 0.0 |
| C[Si](C)(C)c1cc(O)ccn1 | 0.2 |
| C=Cc1cc([Si](C)(C)C)on1 | 40.2 |
| C=Cc1cc([Si](C)(C)C)no1 | 40.0 |